Bond strengths of BrCCCCCBr, calculated (gas phase, 298.15 K, machine-learned potential, ±1.8 kJ/mol)

bond	radicals formed	bond dissociation enthalpy (kJ/mol)
C-Br	bromine atom, [Br] + [CH2]CCCCBr	298.7
C-C	[CH2]CBr + [CH2]CCBr	365.9
C-C	[CH2]Br + [CH2]CCCBr	375.3
C-H	BrC[CH]CCCBr + hydrogen atom, [H]	403.1
C-H	Br[CH]CCCCBr + hydrogen atom, [H]	413.7
C-H	BrCC[CH]CCBr + hydrogen atom, [H]	415.8